Geometry (computed, isolated molecules, Å, at the energy minimum)

**CS[C@@H]1NCCc2ccccc21, C10H13NS**

25
C10H13NS
C 0.450 -0.910 -1.067
H 1.718 -0.065 -4.108
N -1.147 -0.754 1.192
H -0.962 0.930 3.585
H -1.695 1.101 0.479
H -0.246 2.535 3.714
C -0.026 -1.685 1.258
H 0.849 -1.229 1.738
H 0.739 2.126 -3.470
H -1.567 -0.620 2.100
H -0.475 -2.752 -0.539
C 0.318 -2.104 -0.158
H -0.398 2.366 -1.287
C 1.100 -1.030 -2.297
C -0.094 0.325 -0.712
C 1.208 0.049 -3.161
H -1.692 2.307 2.718
H -0.329 -2.547 1.849
H 1.245 -2.679 -0.169
C 0.661 1.279 -2.803
C 0.019 1.412 -1.582
H 1.527 -1.986 -2.573
S 0.339 1.569 1.639
C -0.757 1.851 3.041
C -0.786 0.513 0.613

Rotational constants (GHz): 1.427, 0.657, 0.493

**CS[C@@H]1NCN(C(C)(C)C)[C@@H]2CCN[C@@]12N, C11H24N4S**

40
C11H24N4S
N 0.398 -0.684 1.976
H -0.468 2.331 -2.228
H -0.293 -0.176 2.517
C 2.042 1.379 -1.668
C 0.067 -3.567 3.229
H -1.883 0.589 0.966
H -0.390 -4.163 4.015
C -1.949 -1.304 -2.050
H 2.772 0.738 -1.174
H -0.735 3.195 -0.712
H 2.585 2.199 -2.140
H -0.631 0.262 -2.841
C -1.146 -1.117 0.132
H 0.471 -2.363 0.748
C 1.118 0.235 1.117
S -1.271 -2.767 2.325
H 0.575 -0.873 -1.077
C -0.281 -1.731 1.227
H 0.715 -2.814 3.668
H 0.551 3.698 -1.820
H 0.636 -4.217 2.569
N -2.249 -0.297 0.636
H 1.538 1.001 1.757
N 0.288 0.877 0.073
C 1.761 2.847 0.321
C 1.024 1.942 -0.671
H 1.944 -0.331 0.661
C 0.024 2.837 -1.406
N -1.575 -2.084 -0.853
H -1.861 0.836 -1.705
H 1.558 0.805 -2.457
C -1.172 0.026 -1.927
H 1.097 3.156 1.129
H 2.094 3.741 -0.205
H 2.644 2.376 0.748
C -0.245 -0.223 -0.735
H -2.341 -2.647 -0.510
H -2.724 -0.753 1.406
H -1.667 -1.857 -2.945
H -3.020 -1.103 -2.093

Rotational constants (GHz): 0.790, 0.349, 0.277

**CS[C@@H]1NCN(C(C)(C)C)[C@@H]2CCN[C@]12N, C11H24N4S**

40
C11H24N4S
C -3.388 2.585 -0.607
H -0.641 3.106 -0.288
C -0.760 2.034 -0.109
S -2.386 1.857 0.698
H 1.148 2.081 2.561
C -0.646 -0.076 -1.271
C -0.338 -0.438 1.848
C 1.406 -2.075 -2.245
H -1.026 -2.709 -1.138
H -3.077 3.611 -0.798
H -4.414 2.587 -0.246
H 1.522 3.173 0.075
N 0.224 1.916 2.182
N -0.761 1.361 -1.401
H -0.510 -2.776 0.549
C -0.172 -2.872 -0.481
H 1.647 -0.076 1.137
H -1.544 -0.419 -0.744
H 1.991 1.713 -0.505
C 0.431 1.583 0.779
C 2.166 -2.230 0.092
N 0.588 -0.473 -0.596
H -1.328 -0.631 1.439
H 0.013 1.709 -1.956
H 0.016 -1.354 2.319
C 0.631 0.055 0.762
H -1.405 0.962 3.141
H -3.315 2.003 -1.520
H 1.754 -3.097 -2.399
H 2.220 -1.390 -2.477
H 0.595 -1.899 -2.949
H 0.179 0.513 3.754
H -0.657 -0.506 -2.267
C 0.968 -1.892 -0.790
C -0.381 0.738 2.848
H 2.976 -1.516 -0.065
H 0.171 -3.896 -0.632
H 1.909 -2.242 1.150
N 1.664 2.202 0.320
H 2.529 -3.222 -0.172

Rotational constants (GHz): 0.737, 0.380, 0.335